Proton affinities (computed, gas phase, 298.15 K, from a machine-learned potential, ±0.5 kcal/mol):

CCCC=CCOS(=O)(=O)O

ion formed,atom,proton affinity (kcal/mol)
CCCC=CCOS(=O)(O)=[OH+],O,186.8
CCCC=CC[OH+]S(=O)(=O)O,O,174.4
CCCC=CCOS(=O)(=O)[OH2+],O,172.4

CN(C)c1nc(CO)cs1

ion formed,atom,proton affinity (kcal/mol)
CN(C)c1[nH+]c(CO)cs1,N,232.1
C[NH+](C)c1nc(CO)cs1,N,212.2

CC(C)C1CCCC(S)C1

ion formed,atom,proton affinity (kcal/mol)
CC(C)C1CCCC([SH2+])C1,S,196.6

CCc1cc(C(=O)OC)on1

ion formed,atom,proton affinity (kcal/mol)
CCc1cc(C(=O)OC)o[nH+]1,N,207.8
CCc1cc(C(=[OH+])OC)on1,O,197.6
CCc1cc(C(=O)[OH+]C)on1,O,177.7

CCc1ccncc1C

ion formed,atom,proton affinity (kcal/mol)
CCc1cc[nH+]cc1C,N,230.5

CC(CS)c1ccccc1

ion formed,atom,proton affinity (kcal/mol)
CC(C[SH2+])c1ccccc1,S,197.1

CC(C)CC=Cc1cccc(CO)c1

ion formed,atom,proton affinity (kcal/mol)
CC(C)CC=Cc1cccc(C[OH2+])c1,O,193.5

CC(CCC=O)C(N)=O

ion formed,atom,proton affinity (kcal/mol)
CC(CCC=O)C(N)=[OH+],O,222.5

C=CC1CC(=O)N(Cl)C1

ion formed,atom,proton affinity (kcal/mol)
C=CC1CC(=[OH+])N(Cl)C1,O,208.8